Geometry, calculated (isolated molecules, Å, at the energy minimum)

20
C5H9BN2O3
O 0.357 -1.683 -0.710
H -4.211 0.413 0.121
H 0.324 0.998 1.929
H 3.505 -0.744 -0.674
N 1.339 -0.034 0.461
H -0.367 -0.558 1.482
H 2.629 -1.343 -2.098
O -3.439 0.974 0.230
C -1.009 2.477 0.454
H 2.947 -2.427 -0.752
C 2.707 -1.399 -1.015
B -2.290 0.290 0.013
H -0.457 1.008 -0.882
O -2.304 -1.024 -0.292
H -1.415 -1.386 -0.454
N -1.060 3.593 0.754
C 1.372 -1.057 -0.418
C 0.092 0.348 1.090
C -0.893 1.063 0.119
H 2.174 0.492 0.641
SMILES: CC(=O)NC[C@H](C#N)B(O)O

12
C4H5NOS
C -1.266 0.030 -1.858
S -1.103 -0.568 -0.163
C 0.321 0.134 2.510
H -1.003 1.082 -1.914
C 0.624 -0.265 0.024
H -0.650 -0.555 -2.537
H 2.196 -0.281 1.575
O 1.061 1.053 0.370
H 1.272 -0.758 -0.693
C 1.184 0.028 1.349
N -0.325 0.194 3.467
H -2.311 -0.094 -2.130
SMILES: CS[C@H]1O[C@H]1C#N